Reaction enthalpies from bond strengths, calculated (isolated molecules, 298.15 K, bond dissociation enthalpies in kJ/mol, ±2 kJ/mol):

Oc1nccc(Br)n1 + hydrogen, [H][H] → hydrogen bromide, Br + Oc1ncccn1: ΔH -55.5 kJ/mol
  broken: Br-C in Oc1nccc(Br)n1 321.5, H-H in hydrogen, [H][H] 435.4
  formed: Br-H in hydrogen bromide, Br 364.7, C-H in Oc1ncccn1 447.7

Oc1nccc(Cl)n1 + ammonia, N → NCl + Oc1ncccn1: ΔH 130.9 kJ/mol
  broken: Cl-C in Oc1nccc(Cl)n1 386.4, N-H in ammonia, N 448.6
  formed: Cl-N in NCl 256.4, C-H in Oc1ncccn1 447.7

Oc1nccc(S)n1 + chlorine, ClCl → Oc1ncc(Cl)c(S)n1 + hydrogen chloride, Cl: ΔH -112.1 kJ/mol
  broken: C-H in Oc1nccc(S)n1 487.2, Cl-Cl in chlorine, ClCl 242.0
  formed: C-Cl in Oc1ncc(Cl)c(S)n1 410.2, H-Cl in hydrogen chloride, Cl 431.1

Brc1coc(Br)n1 + hydrogen chloride, Cl → Clc1oc(Br)nc1Br + hydrogen, [H][H]: ΔH 82.4 kJ/mol
  broken: C-H in Brc1coc(Br)n1 516.3, Cl-H in hydrogen chloride, Cl 431.1
  formed: C-Cl in Clc1oc(Br)nc1Br 429.6, H-H in hydrogen, [H][H] 435.4